Geometry (calculated, isolated molecules, Å, at the energy minimum)

32
C12H11N5O3S
H 1.73 -1.79 -2.09
C 1.89 0.71 0.25
C -1.07 3.39 0.35
C -0.24 -2.68 -2.10
H -1.09 4.20 1.08
H -1.61 3.68 -0.55
S 3.05 -0.67 0.29
O -3.08 1.78 -0.87
C -0.06 -2.99 0.50
H -1.83 -0.72 0.53
C 0.30 2.78 0.12
N 2.11 -1.97 0.65
H -1.80 1.97 1.96
H -0.38 -2.59 -3.16
C -0.08 1.55 0.64
N -1.15 -3.41 -0.12
H -0.05 -3.15 1.57
N 2.39 1.81 -0.28
C 1.02 -2.37 -0.13
N 0.67 0.47 0.75
C 0.94 -2.23 -1.50
C -1.51 1.99 0.91
O 3.89 -0.49 1.43
H 2.03 3.79 -0.76
N -1.26 -3.24 -1.45
H 1.98 -2.05 1.64
H -3.23 -0.22 1.45
C -2.53 1.24 0.06
H -3.43 -0.67 -0.26
C 1.60 2.90 -0.34
C -2.78 -0.19 0.46
O 3.57 -0.83 -1.02
SMILES: CC(=O)[C@@H]1Cc2cnc(S(=O)(=O)Nc3ccnnc3)nc21

33
C10H15BrN4O3
H 3.57 -1.02 -1.28
N 0.18 -2.66 1.37
H 1.10 1.52 1.72
H 2.10 -0.79 -2.19
H -1.49 2.12 -0.73
C -1.77 -2.69 -2.37
N -0.39 -2.87 0.15
H -1.62 -3.65 -1.88
H -1.01 3.06 3.14
H -2.17 0.71 0.09
H 0.79 0.97 -1.98
H -1.64 1.64 4.01
Br 1.37 -0.77 2.94
C 0.11 1.60 1.28
C -0.01 0.76 0.01
C 0.46 -1.38 1.45
N 2.77 -0.47 -1.50
H -1.51 0.57 -1.56
C -0.42 -1.72 -0.47
C -0.85 2.00 3.36
C 1.10 1.19 -0.96
O -0.08 -1.03 -2.71
H -1.74 -2.78 -3.45
C -0.71 -1.72 -1.93
H -0.03 2.64 0.96
H 1.24 2.27 -0.86
H -2.74 -2.31 -2.05
H 0.12 1.88 3.86
O -0.91 1.23 2.18
C -1.39 1.04 -0.59
O 3.09 0.84 0.32
C 2.42 0.52 -0.64
N 0.09 -0.70 0.31
SMILES: COC[C@@](C)(CC(N)=O)n1c(Br)nnc1C(C)=O

17
C5H9BrO2
O -0.17 -1.33 -0.54
H 0.23 2.01 -0.25
C -0.19 1.01 2.32
C 0.56 -1.61 -1.71
O 0.73 1.76 2.14
H 0.35 -2.64 -1.97
C -0.62 -0.06 1.36
H -1.68 0.08 1.14
C 0.00 1.10 -0.80
Br -1.82 1.28 -1.45
C 0.19 -0.12 0.08
H 1.63 -1.49 -1.54
H -0.79 1.07 3.25
H 0.25 -0.97 -2.54
H 1.26 -0.13 0.33
H -0.55 -1.02 1.87
H 0.63 1.05 -1.69
SMILES: CO[C@@H](CBr)CC=O

36
C11H23NO
C -1.20 1.42 1.31
H 3.03 -0.85 1.11
H 1.14 -1.38 -2.08
H 3.43 1.46 0.20
H 3.58 -1.73 -1.77
H -2.29 0.90 -1.15
H -2.93 -1.56 1.62
C -2.28 0.41 0.95
H 1.29 -0.60 0.96
H -3.78 1.35 2.20
H 2.82 1.91 -1.40
H -1.33 1.75 2.35
H 1.70 1.74 -0.05
C 2.42 -0.15 -0.84
C -0.91 -0.70 -0.93
H -3.77 1.93 0.53
H -1.26 2.30 0.67
C -2.18 0.00 -0.53
C 2.18 -0.95 0.44
N -0.70 -1.95 -0.94
H 3.87 -0.13 -2.46
C 2.60 1.33 -0.50
C 1.27 -0.33 -1.82
C -2.16 -0.82 1.85
H 4.55 -0.55 -0.88
C -3.65 1.05 1.16
H -2.28 -0.53 2.90
H -1.19 -1.30 1.75
H -0.20 1.00 1.21
H -1.53 -2.44 -0.64
H 1.47 0.26 -2.72
H -3.02 -0.66 -0.76
H -4.45 0.35 0.91
O 0.03 0.19 -1.31
C 3.68 -0.68 -1.53
H 2.03 -2.01 0.21
SMILES: CC(C)(C)COC(=N)CC(C)(C)C